Computed enthalpies of isomers (gas phase, 298.15 K, ±0.012 eV)

**C11H17ClN4O2**

{"isomer": "CC(C)(C)[C@H]1CNC[C@@H]1NC(=O)c1onnc1Cl", "relative_enthalpy_ev": 0.000}
{"isomer": "CC(C)(C)[C@H]1CNC[C@H]1NC(=O)c1onnc1Cl", "relative_enthalpy_ev": 0.093}

**C11H9ClO4**

{"isomer": "O=C(O)[C@H]1COC(=O)[C@@H]1c1ccc(Cl)cc1", "relative_enthalpy_ev": 0.000}
{"isomer": "O=C(O)[C@@H]1COC(=O)[C@@H]1c1ccc(Cl)cc1", "relative_enthalpy_ev": 0.059}

**C13H23BN6O2**

{"isomer": "NN[C@H]1Nc2cccnc2[C@]1(NC[C@@H]1CCCNC1)B(O)O", "relative_enthalpy_ev": 0.000}
{"isomer": "NN[C@H]1Nc2cccnc2[C@@]1(NC[C@@H]1CCCNC1)B(O)O", "relative_enthalpy_ev": 0.051}
{"isomer": "NN[C@H]1Nc2cccnc2[C@@]1(NC[C@H]1CCCNC1)B(O)O", "relative_enthalpy_ev": 0.074}
{"isomer": "NN[C@H]1Nc2cccnc2[C@]1(NC[C@H]1CCCNC1)B(O)O", "relative_enthalpy_ev": 0.158}